Conformers, computed (gas phase, atoms numbered as in the SMILES, hydrogens last, ±0.4 kJ/mol):

**FC[C@@H]1N[C@@H]1[C@H]1CO1**

{"conformer": "1", "shape": "F1-C2-C3-N4 151°; N4-C5-C6-C7 5°", "energy_above_the_lowest_kj_per_mol": 0.00}
{"conformer": "2", "shape": "F1-C2-C3-N4 -87°; N4-C5-C6-C7 128°", "energy_above_the_lowest_kj_per_mol": 2.59}
{"conformer": "3", "shape": "F1-C2-C3-N4 156°; N4-C5-C6-C7 112°", "energy_above_the_lowest_kj_per_mol": 4.56}
{"conformer": "4", "shape": "F1-C2-C3-N4 157°; N4-C5-C6-C7 -116°", "energy_above_the_lowest_kj_per_mol": 7.77}

**FC[C@@H]1N[C@H]1[C@@H]1CO1**

{"conformer": "1", "shape": "F1-C2-C3-N4 155°; N4-C5-C6-C7 117°", "energy_above_the_lowest_kj_per_mol": 0.00}
{"conformer": "2", "shape": "F1-C2-C3-N4 -87°; N4-C5-C6-C7 117°", "energy_above_the_lowest_kj_per_mol": 3.19}
{"conformer": "3", "shape": "F1-C2-C3-N4 39°; N4-C5-C6-C7 -124°", "energy_above_the_lowest_kj_per_mol": 4.73}
{"conformer": "4", "shape": "F1-C2-C3-N4 -86°; N4-C5-C6-C7 -113°", "energy_above_the_lowest_kj_per_mol": 7.36}
{"conformer": "5", "shape": "F1-C2-C3-N4 159°; N4-C5-C6-C7 -110°", "energy_above_the_lowest_kj_per_mol": 8.49}

**FC[C@@H]1N[C@H]1[C@H]1CO1**

{"conformer": "1", "shape": "F1-C2-C3-N4 152°; N4-C5-C6-C7 -45°", "energy_above_the_lowest_kj_per_mol": 0.00}
{"conformer": "2", "shape": "F1-C2-C3-N4 155°; N4-C5-C6-C7 -162°", "energy_above_the_lowest_kj_per_mol": 7.97}
{"conformer": "3", "shape": "F1-C2-C3-N4 -87°; N4-C5-C6-C7 -163°", "energy_above_the_lowest_kj_per_mol": 9.49}
{"conformer": "4", "shape": "F1-C2-C3-N4 -88°; N4-C5-C6-C7 63°", "energy_above_the_lowest_kj_per_mol": 14.59}
{"conformer": "5", "shape": "F1-C2-C3-N4 160°; N4-C5-C6-C7 93°", "energy_above_the_lowest_kj_per_mol": 17.60}